Computed electron affinities of radicals (gas phase, 298.15 K, from a machine-learned potential, ±0.5 kcal/mol)

radical: anion, electron affinity (kcal/mol)
- [CH2]C(=O)NCCC(C)Cl: [CH2-]C(=O)NCCC(C)Cl, 40.9
- CC(=O)[N]CCC(C)Cl: CC(=O)[N-]CCC(C)Cl, 67.7
- [CH2]C(=O)NCCC(C)F: [CH2-]C(=O)NCCC(C)F, 40.9
- CC(=O)[N]CCC(C)F: CC(=O)[N-]CCC(C)F, 66.4
- [CH2]C(=O)NCCC(C)N: [CH2-]C(=O)NCCC(C)N, 40.0
- CC(=O)[N]CCC(C)N: CC(=O)[N-]CCC(C)N, 65.3